# Computed deprotonation enthalpies of CC(=O)CC(C)(C)F (isolated molecules, 298.15 K, ±0.02 eV)

| ion formed | atom | deprotonation enthalpy (eV) |
| --- | --- | --- |
| CC(=O)[CH-]C(C)(C)F | C | 15.592 |
| [CH2-]C(=O)CC(C)(C)F | C | 15.644 |